Isomers, computed (gas phase, 298.15 K):

**C6H7NO2 (±1.7 kJ/mol)**

isomer: relative enthalpy (kJ/mol)
C#C[C@H]1C[N@@]1CC(=O)O: 205
C#CC[N@]1C[C@H]1C(=O)O: 198
C=C[C@H](OC#N)C(C)=O: 128
C#C/C(CC(=O)O)=N\C: 112
N=C(O)Cc1ccco1: 0
C=C/C=C/C(=O)C(N)=O: 0

**C16H22N4O2S (±1.4 kJ/mol)**

CS[C@]1(O)CN[C@]2(/N=C(\C=O)c3ccc(CN)cc3N)CC[C@H]21: 100
CS[C@]1(O)CN[C@@]2(/N=C(/C=O)c3ccc(CN)cc3N)CC[C@H]21: 6
CS[C@]1(O)CN[C@]2(/N=C(\C=O)c3ccc(CN)cc3N)CC[C@@H]21: 0

**C3H6O2S (±0.7 kJ/mol)**

OOC/C=C/S: 1
OOC/C=C\S: 0

**C12H15NO4 (±3 kJ/mol)**

O=[N+]([O-])c1ccc(C(O)(O)CC2CCC2)cc1: 373
COC(=O)C/C(=N\COc1ccccc1)OC: 144
CC(=O)O[C@H](O)CC(=O)Cc1ccc(N)cc1: 0